**Reaction energies, computed (isolated molecules, 298.15 K, machine-learned potential, ±0.03 eV)**

{"reaction": "O=Cn1cnnc1 + O[N+](=O)[O-] ⇌ O=Cn1cnnc1[N+](=O)[O-] + O", "delta_h_ev": -0.780}
{"reaction": "O=Cn1cnnc1 + C#N ⇌ N#CC(O)n1cnnc1", "delta_h_ev": -0.086}
{"reaction": "O=Cn1cnnc1 + CO ⇌ COC(O)n1cnnc1", "delta_h_ev": -0.323}
{"reaction": "O=Cn1cnnc1 + ClCl ⇌ O=Cn1cnnc1Cl + Cl", "delta_h_ev": -1.097}
{"reaction": "O=Cn1cnnc1O + O ⇌ Oc1nncn1C(O)O", "delta_h_ev": -0.057}
{"reaction": "O=Cn1cnnc1O + C#N ⇌ N#CC(O)n1cnnc1O", "delta_h_ev": -0.085}
{"reaction": "O=Cn1cnnc1O + CO ⇌ COC(O)n1cnnc1O", "delta_h_ev": -0.274}
{"reaction": "O=Cn1cnnc1O + ClCl ⇌ O=Cn1c(O)nnc1Cl + Cl", "delta_h_ev": -1.073}
{"reaction": "O=Cn1nc(Cl)cc1Br + C#N ⇌ N#CC(O)n1nc(Cl)cc1Br", "delta_h_ev": -0.149}
{"reaction": "O=Cn1nc(Cl)cc1Br + CO ⇌ COC(O)n1nc(Cl)cc1Br", "delta_h_ev": -0.381}
{"reaction": "O=Cn1nc(Cl)cc1Br + Cl ⇌ O=Cn1nc(Cl)cc1Cl + Br", "delta_h_ev": 0.055}
{"reaction": "O=Cn1ncnc1Br + CO ⇌ COC(O)n1ncnc1Br", "delta_h_ev": -0.434}
{"reaction": "O=Cn1ncnc1Br + Cl ⇌ O=Cn1ncnc1Cl + Br", "delta_h_ev": 0.032}
{"reaction": "O=Cn1ncnc1Br + NO ⇌ ON=Cn1ncnc1Br + O", "delta_h_ev": -0.230}
{"reaction": "O=Cn1ncnc1Br + O[N+](=O)[O-] ⇌ O=Cn1nc([N+](=O)[O-])nc1Br + O", "delta_h_ev": -0.828}